Enthalpies of homolysis, computed (isolated molecules, 298.15 K, some bonds left out, ±0.6 kcal/mol)

**CN(c1ccnnn1)C1OCSC2CCNCC21**

bond: radicals formed, enthalpy of homolysis (kcal/mol)
C-N: methyl radical ([CH3]) + c1cc([N]C2OCSC3CCNCC23)nnn1, 81.9
C-N: C[N]C1OCSC2CCNCC12 + [c]1ccnnn1, 101.2
C-N: C[N]c1ccnnn1 + [CH]1OCSC2CCNCC12, 82.0
C-H: [CH2]N(c1ccnnn1)C1OCSC2CCNCC21 + hydrogen atom ([H]), 93.4
C-H: CN(c1[c]cnnn1)C1OCSC2CCNCC21 + hydrogen atom ([H]), 109.5
C-H: CN(c1c[c]nnn1)C1OCSC2CCNCC21 + hydrogen atom ([H]), 108.0
C-H: CN([C]1OCSC2CCNCC12)c1ccnnn1 + hydrogen atom ([H]), 94.5
C-H: CN(c1ccnnn1)C1O[CH]SC2CCNCC21 + hydrogen atom ([H]), 93.8
C-H: CN(c1ccnnn1)C1OCS[C]2CCNCC21 + hydrogen atom ([H]), 93.1
C-H: CN(c1ccnnn1)C1OCSC2[CH]CNCC21 + hydrogen atom ([H]), 100.6
C-H: CN(c1ccnnn1)C1OCSC2C[CH]NCC21 + hydrogen atom ([H]), 93.7
N-H: CN(c1ccnnn1)C1OCSC2CC[N]CC21 + hydrogen atom ([H]), 94.9
C-H: CN(c1ccnnn1)C1OCSC2CCN[CH]C21 + hydrogen atom ([H]), 92.7
C-H: CN(c1ccnnn1)C1OCSC2CCNC[C]21 + hydrogen atom ([H]), 99.8

**CN(c1ccsc1)C1CCCC1**

C-N: methyl radical ([CH3]) + c1cc([N]C2CCCC2)cs1, 66.3
C-N: C[N]C1CCCC1 + [c]1ccsc1, 95.4
C-N: C[N]c1ccsc1 + [CH]1CCCC1, 65.9
C-H: [CH2]N(c1ccsc1)C1CCCC1 + hydrogen atom ([H]), 91.3
C-H: CN(c1[c]csc1)C1CCCC1 + hydrogen atom ([H]), 114.0
C-H: CN(c1c[c]sc1)C1CCCC1 + hydrogen atom ([H]), 117.3
C-H: CN(c1[c]scc1)C1CCCC1 + hydrogen atom ([H]), 113.3
C-H: CN([C]1CCCC1)c1ccsc1 + hydrogen atom ([H]), 89.7
C-H: CN(c1ccsc1)C1[CH]CCC1 + hydrogen atom ([H]), 95.9
C-H: CN(c1ccsc1)C1C[CH]CC1 + hydrogen atom ([H]), 96.8

**CN(c1cnc[nH]1)c1nnns1**

C-N: methyl radical ([CH3]) + c1ncc([N]c2nnns2)[nH]1, 60.0
C-N: C[N]c1nnns1 + [c]1cnc[nH]1, 101.9
C-N: C[N]c1cnc[nH]1 + [c]1nnns1, 89.6
C-H: [CH2]N(c1cnc[nH]1)c1nnns1 + hydrogen atom ([H]), 95.1
C-H: CN(c1[c]nc[nH]1)c1nnns1 + hydrogen atom ([H]), 117.2
C-H: CN(c1cn[c][nH]1)c1nnns1 + hydrogen atom ([H]), 117.3
N-H: CN(C1=CN=C[N]1)c1nnns1 + hydrogen atom ([H]), 82.5

**CN(c1cncc(C#N)c1)C1CCCS1**

C-N: methyl radical ([CH3]) + N#Cc1cncc([N]C2CCCS2)c1, 68.9
C-N: C[N]C1CCCS1 + N#Cc1c[c]cnc1, 93.5
C-C: CN(c1c[c]cnc1)C1CCCS1 + [C]#N, 133.0
C-N: C[N]c1cncc(C#N)c1 + [CH]1CCCS1, 64.8
C-H: [CH2]N(c1cncc(C#N)c1)C1CCCS1 + hydrogen atom ([H]), 92.7
C-H: CN(c1[c]ncc(C#N)c1)C1CCCS1 + hydrogen atom ([H]), 104.2
C-H: CN(c1cn[c]c(C#N)c1)C1CCCS1 + hydrogen atom ([H]), 109.4
C-H: CN(c1[c]c(C#N)cnc1)C1CCCS1 + hydrogen atom ([H]), 113.2
C-H: CN([C]1CCCS1)c1cncc(C#N)c1 + hydrogen atom ([H]), 89.8
C-H: CN(c1cncc(C#N)c1)C1[CH]CCS1 + hydrogen atom ([H]), 98.6
C-H: CN(c1cncc(C#N)c1)C1C[CH]CS1 + hydrogen atom ([H]), 99.2
C-H: CN(c1cncc(C#N)c1)C1CC[CH]S1 + hydrogen atom ([H]), 91.9

**CN(c1cncc(C(F)F)c1)c1cccc2cncnc12**

C-N: methyl radical ([CH3]) + FC(F)c1cncc([N]c2cccc3cncnc23)c1, 68.2
C-N: C[N]c1cccc2cncnc12 + FC(F)c1c[c]cnc1, 87.6
C-C: CN(c1c[c]cnc1)c1cccc2cncnc12 + F[CH]F, 105.5
C-F: CN(c1cncc([CH]F)c1)c1cccc2cncnc12 + fluorine atom ([F]), 108.0
C-N: C[N]c1cncc(C(F)F)c1 + [c]1cccc2cncnc12, 88.7
C-H: [CH2]N(c1cncc(C(F)F)c1)c1cccc2cncnc12 + hydrogen atom ([H]), 91.1
C-H: CN(c1[c]ncc(C(F)F)c1)c1cccc2cncnc12 + hydrogen atom ([H]), 105.7
C-H: CN(c1cn[c]c(C(F)F)c1)c1cccc2cncnc12 + hydrogen atom ([H]), 107.8
C-H: CN(c1cncc([C](F)F)c1)c1cccc2cncnc12 + hydrogen atom ([H]), 94.0
C-H: CN(c1[c]c(C(F)F)cnc1)c1cccc2cncnc12 + hydrogen atom ([H]), 112.7
C-H: CN(c1cncc(C(F)F)c1)c1[c]ccc2cncnc12 + hydrogen atom ([H]), 114.4
C-H: CN(c1cncc(C(F)F)c1)c1c[c]cc2cncnc12 + hydrogen atom ([H]), 113.3
C-H: CN(c1cncc(C(F)F)c1)c1cc[c]c2cncnc12 + hydrogen atom ([H]), 113.6
C-H: CN(c1cncc(C(F)F)c1)c1cccc2[c]ncnc12 + hydrogen atom ([H]), 105.6
C-H: CN(c1cncc(C(F)F)c1)c1cccc2cn[c]nc12 + hydrogen atom ([H]), 109.0

**CN(c1cnccn1)C1CCCCC1(CC1CCCC1)[N+](=O)[O-]**

C-N: methyl radical ([CH3]) + O=[N+]([O-])C1(CC2CCCC2)CCCCC1[N]c1cnccn1, 70.4
C-N: C[N]C1CCCCC1(CC1CCCC1)[N+](=O)[O-] + [c]1cnccn1, 95.4
C-N: C[N]c1cnccn1 + O=[N+]([O-])C1(CC2CCCC2)[CH]CCCC1, 71.6
C-C: CN(c1cnccn1)C1CCCC[C]1[N+](=O)[O-] + [CH2]C1CCCC1, 84.6
C-C: [CH2]C1([N+](=O)[O-])CCCCC1N(C)c1cnccn1 + [CH]1CCCC1, 86.9
C-H: [CH2]N(c1cnccn1)C1CCCCC1(CC1CCCC1)[N+](=O)[O-] + hydrogen atom ([H]), 93.3
C-H: CN(c1[c]nccn1)C1CCCCC1(CC1CCCC1)[N+](=O)[O-] + hydrogen atom ([H]), 103.5
C-H: CN(c1cn[c]cn1)C1CCCCC1(CC1CCCC1)[N+](=O)[O-] + hydrogen atom ([H]), 109.4
C-H: CN(c1cnc[c]n1)C1CCCCC1(CC1CCCC1)[N+](=O)[O-] + hydrogen atom ([H]), 106.8
C-H: CN([C]1CCCCC1(CC1CCCC1)[N+](=O)[O-])c1cnccn1 + hydrogen atom ([H]), 91.0
C-H: CN(c1cnccn1)C1[CH]CCCC1(CC1CCCC1)[N+](=O)[O-] + hydrogen atom ([H]), 98.4
C-H: CN(c1cnccn1)C1C[CH]CCC1(CC1CCCC1)[N+](=O)[O-] + hydrogen atom ([H]), 99.7
C-H: CN(c1cnccn1)C1CC[CH]CC1(CC1CCCC1)[N+](=O)[O-] + hydrogen atom ([H]), 98.7
C-H: CN(c1cnccn1)C1CCCCC1([CH]C1CCCC1)[N+](=O)[O-] + hydrogen atom ([H]), 98.4
C-H: CN(c1cnccn1)C1CCCCC1(C[C]1CCCC1)[N+](=O)[O-] + hydrogen atom ([H]), 93.0
C-H: CN(c1cnccn1)C1CCCCC1(CC1[CH]CCC1)[N+](=O)[O-] + hydrogen atom ([H]), 97.0
C-H: CN(c1cnccn1)C1CCCCC1(CC1C[CH]CC1)[N+](=O)[O-] + hydrogen atom ([H]), 96.3